Conformers, calculated (isolated molecules, atoms numbered as in the SMILES, hydrogens last, machine-learned potential, ±0.1 kcal/mol):

**c1ccc(CNc2nnnn2CNC[C@@H]2CCNC2)cc1**

{"conformer": "1", "shape": "C3-C4-C5-N6 -79°; C4-C5-N6-C7 85°; C5-N6-C7-N8 19°; N10-N11-C12-N13 -128°; N11-C12-N13-C14 -171°; hydrogen bond N6-H···N13 2.24 Å", "energy_above_the_lowest_kcal_per_mol": 0.00}
{"conformer": "2", "shape": "C3-C4-C5-N6 -107°; C4-C5-N6-C7 72°; C5-N6-C7-N8 24°; N10-N11-C12-N13 86°; N11-C12-N13-C14 76°; hydrogen bond N6-H···N18 2.12 Å", "energy_above_the_lowest_kcal_per_mol": 0.10}
{"conformer": "3", "shape": "C3-C4-C5-N6 111°; C4-C5-N6-C7 179°; C5-N6-C7-N8 -13°; N10-N11-C12-N13 127°; N11-C12-N13-C14 -74°", "energy_above_the_lowest_kcal_per_mol": 0.19}
{"conformer": "4", "shape": "C3-C4-C5-N6 100°; C4-C5-N6-C7 -84°; C5-N6-C7-N8 4°; N10-N11-C12-N13 -121°; N11-C12-N13-C14 67°", "energy_above_the_lowest_kcal_per_mol": 1.71}
{"conformer": "5", "shape": "C3-C4-C5-N6 -86°; C4-C5-N6-C7 80°; C5-N6-C7-N8 15°; N10-N11-C12-N13 -126°; N11-C12-N13-C14 -178°", "energy_above_the_lowest_kcal_per_mol": 2.27}

**c1ccc(CO[C@@H](COCNc2ccccc2)[C@@H]2CCOC2)cc1**

{"conformer": "1", "shape": "C3-C4-C5-O6 43°; C4-C5-O6-C7 59°; C5-O6-C7-C8 43°; O6-C7-C8-O9 53°; C7-C8-O9-C10 165°", "energy_above_the_lowest_kcal_per_mol": 0.00}
{"conformer": "2", "shape": "C3-C4-C5-O6 49°; C4-C5-O6-C7 53°; C5-O6-C7-C8 63°; O6-C7-C8-O9 -177°; C7-C8-O9-C10 70°", "energy_above_the_lowest_kcal_per_mol": 2.01}
{"conformer": "3", "shape": "C3-C4-C5-O6 -180°; C4-C5-O6-C7 163°; C5-O6-C7-C8 86°; O6-C7-C8-O9 -66°; C7-C8-O9-C10 -83°", "energy_above_the_lowest_kcal_per_mol": 2.88}
{"conformer": "4", "shape": "C3-C4-C5-O6 141°; C4-C5-O6-C7 169°; C5-O6-C7-C8 149°; O6-C7-C8-O9 177°; C7-C8-O9-C10 -180°", "energy_above_the_lowest_kcal_per_mol": 3.22}
{"conformer": "5", "shape": "C3-C4-C5-O6 -126°; C4-C5-O6-C7 62°; C5-O6-C7-C8 61°; O6-C7-C8-O9 32°; C7-C8-O9-C10 63°", "energy_above_the_lowest_kcal_per_mol": 4.19}

**c1ccc(CO[C@@]23CCC[C@@H]2NCC3)nc1**

{"conformer": "1", "shape": "C3-C4-C5-O6 -1°; C4-C5-O6-C7 177°; C5-O6-C7-C8 56°", "energy_above_the_lowest_kcal_per_mol": 0.00}
{"conformer": "2", "shape": "C3-C4-C5-O6 17°; C4-C5-O6-C7 106°; C5-O6-C7-C8 64°", "energy_above_the_lowest_kcal_per_mol": 0.66}
{"conformer": "3", "shape": "C3-C4-C5-O6 -1°; C4-C5-O6-C7 176°; C5-O6-C7-C8 56°", "energy_above_the_lowest_kcal_per_mol": 0.67}
{"conformer": "4", "shape": "C3-C4-C5-O6 1°; C4-C5-O6-C7 177°; C5-O6-C7-C8 178°", "energy_above_the_lowest_kcal_per_mol": 0.90}
{"conformer": "5", "shape": "C3-C4-C5-O6 -28°; C4-C5-O6-C7 -99°; C5-O6-C7-C8 55°", "energy_above_the_lowest_kcal_per_mol": 1.68}

**c1ccc(CO[C@@]23CCC[C@H]2NCC3)nc1**

{"conformer": "1", "shape": "C3-C4-C5-O6 27°; C4-C5-O6-C7 103°; C5-O6-C7-C8 79°", "energy_above_the_lowest_kcal_per_mol": 0.00}
{"conformer": "2", "shape": "C3-C4-C5-O6 13°; C4-C5-O6-C7 107°; C5-O6-C7-C8 82°", "energy_above_the_lowest_kcal_per_mol": 1.84}
{"conformer": "3", "shape": "C3-C4-C5-O6 -3°; C4-C5-O6-C7 146°; C5-O6-C7-C8 67°", "energy_above_the_lowest_kcal_per_mol": 1.89}
{"conformer": "4", "shape": "C3-C4-C5-O6 -4°; C4-C5-O6-C7 -173°; C5-O6-C7-C8 77°", "energy_above_the_lowest_kcal_per_mol": 2.33}
{"conformer": "5", "shape": "C3-C4-C5-O6 -110°; C4-C5-O6-C7 65°; C5-O6-C7-C8 54°", "energy_above_the_lowest_kcal_per_mol": 2.70}

**c1ccc(CO[C@@H]2C[C@@H]3CCO[C@H]3CN2)cc1**

{"conformer": "1", "shape": "C3-C4-C5-O6 50°; C4-C5-O6-C7 67°; C5-O6-C7-C8 -166°; O6 on C7 equatorial; C10 on C9 equatorial; O12 on C13 equatorial", "energy_above_the_lowest_kcal_per_mol": 0.00}
{"conformer": "2", "shape": "C3-C4-C5-O6 146°; C4-C5-O6-C7 177°; C5-O6-C7-C8 -167°; O6 on C7 equatorial; C10 on C9 equatorial; O12 on C13 equatorial", "energy_above_the_lowest_kcal_per_mol": 1.10}
{"conformer": "3", "shape": "C3-C4-C5-O6 -36°; C4-C5-O6-C7 -97°; C5-O6-C7-C8 -178°; O6 on C7 equatorial; C10 on C9 equatorial; O12 on C13 equatorial", "energy_above_the_lowest_kcal_per_mol": 1.65}
{"conformer": "4", "shape": "C3-C4-C5-O6 132°; C4-C5-O6-C7 -98°; C5-O6-C7-C8 -178°; O6 on C7 equatorial; C10 on C9 equatorial; O12 on C13 equatorial", "energy_above_the_lowest_kcal_per_mol": 1.70}
{"conformer": "5", "shape": "C3-C4-C5-O6 113°; C4-C5-O6-C7 -65°; C5-O6-C7-C8 -142°; O6 on C7 equatorial; C10 on C9 equatorial; O12 on C13 equatorial", "energy_above_the_lowest_kcal_per_mol": 2.05}

**c1ccc(CO[C@@H]2C[C@H]3CCO[C@@H]3CN2)cc1**

{"conformer": "1", "shape": "C3-C4-C5-O6 117°; C4-C5-O6-C7 -71°; C5-O6-C7-C8 -154°; O6 on C7 axial; C10 on C9 equatorial; O12 on C13 equatorial", "energy_above_the_lowest_kcal_per_mol": 0.00}
{"conformer": "2", "shape": "C3-C4-C5-O6 -133°; C4-C5-O6-C7 96°; C5-O6-C7-C8 -68°; O6 on C7 axial; C10 on C9 equatorial; O12 on C13 equatorial", "energy_above_the_lowest_kcal_per_mol": 1.12}
{"conformer": "3", "shape": "C3-C4-C5-O6 48°; C4-C5-O6-C7 87°; C5-O6-C7-C8 -78°; O6 on C7 axial; C10 on C9 equatorial; O12 on C13 equatorial", "energy_above_the_lowest_kcal_per_mol": 1.20}
{"conformer": "4", "shape": "C3-C4-C5-O6 -47°; C4-C5-O6-C7 -71°; C5-O6-C7-C8 -90°; O6 on C7 axial; C10 on C9 equatorial; O12 on C13 equatorial", "energy_above_the_lowest_kcal_per_mol": 1.25}
{"conformer": "5", "shape": "C3-C4-C5-O6 131°; C4-C5-O6-C7 178°; C5-O6-C7-C8 -172°; O6 on C7 axial; C10 on C9 equatorial; O12 on C13 equatorial", "energy_above_the_lowest_kcal_per_mol": 1.68}